Geometry and vibrations of CC(=O)C/C=C\C(=O)CC(N)=O, C8H11NO3, calculated (gas phase, Å, at the energy minimum):

23
C8H11NO3
C 1.71 1.06 -2.43
C 0.43 0.70 -1.74
O 0.00 -0.44 -1.74
C -0.29 1.85 -1.06
C -1.33 1.44 -0.06
C -1.11 0.66 1.01
C 0.21 0.07 1.34
O 1.25 0.47 0.85
C 0.19 -1.10 2.29
C -0.54 -2.34 1.77
N -0.59 -2.49 0.42
O -0.99 -3.17 2.54
H 2.47 1.22 -1.65
H 1.61 1.99 -2.99
H 2.03 0.26 -3.08
H 0.47 2.48 -0.60
H -0.75 2.44 -1.86
H -2.34 1.79 -0.22
H -1.94 0.39 1.64
H 1.21 -1.39 2.51
H -0.31 -0.83 3.22
H -1.08 -3.30 0.07
H -0.33 -1.77 -0.24

Harmonic vibrations (cm^-1): 31, 52, 56, 92, 119, 138, 144, 191, 224, 297, 338, 392, 420, 432, 452, 472, 512, 545, 595, 663, 687, 701, 774, 828, 869, 886, 895, 964, 984, 1000, 1023, 1069, 1116, 1146, 1194, 1230, 1248, 1262, 1295, 1356, 1382, 1397, 1442, 1456, 1459, 1474, 1486, 1659, 1664, 1735, 1762, 1776, 3043, 3046, 3074, 3095, 3119, 3135, 3167, 3167, 3187, 3545, 3697
Zero-point energy: 115.3 kcal/mol
Entropy at 298.15 K (vibrations below 60 cm^-1 counted as 60): 473.6 J/(mol K)
Rotational constants (GHz): 1.705, 0.583, 0.540